Conformers, calculated (gas phase, atoms numbered as in the SMILES, hydrogens last, machine-learned potential, ±0.4 kJ/mol)

CC(C)(C)[C@@]1(C)[C@@H](Cl)CC[C@H]1NC[C@H]1CC[C@H](C#N)CN1:

conformer,shape,ΔE (kJ/mol)
1,C1-C2-C5-C6 47°; C10-C11-N12-C13 -62°; C11-N12-C13-C14 -157°; N12-C13-C14-C15 -63°; C13 on C14 equatorial; C18 on C17 equatorial,0.0
2,C1-C2-C5-C6 -163°; C10-C11-N12-C13 -70°; C11-N12-C13-C14 -169°; N12-C13-C14-C15 -59°; C13 on C14 equatorial; C18 on C17 equatorial,4.2
3,C1-C2-C5-C6 -167°; C10-C11-N12-C13 -69°; C11-N12-C13-C14 -154°; N12-C13-C14-C15 -180°,25.4
4,C1-C2-C5-C6 -162°; C10-C11-N12-C13 -74°; C11-N12-C13-C14 -103°; N12-C13-C14-C15 62°; C13 on C14 equatorial; C18 on C17 equatorial,25.9
5,C1-C2-C5-C6 -41°; C10-C11-N12-C13 -72°; C11-N12-C13-C14 -178°; N12-C13-C14-C15 177°,27.8

CC(C)(C)[C@@]1(C)C[C@@H]1NN:

conformer,shape,ΔE (kJ/mol)
1,C1-C2-C5-C6 -166°; C7-C8-N9-N10 -159°; C8-N9-N10-H27 83°,0.0
2,C1-C2-C5-C6 -70°; C7-C8-N9-N10 -161°; C8-N9-N10-H27 84°,1.2
3,C1-C2-C5-C6 -167°; C7-C8-N9-N10 -158°; C8-N9-N10-H27 -86°,6.5
4,C1-C2-C5-C6 -71°; C7-C8-N9-N10 69°; C8-N9-N10-H27 -29°,8.1